Acidities, calculated (isolated molecules, 298.15 K, machine-learned potential, ±2 kJ/mol):

COC(=O)c1cscc1C(=O)O

ion formed: atom | deprotonation enthalpy (kJ/mol)
COC(=O)c1cscc1C(=O)[O-]: O | 1415

COC(=O)c1cscc1C(N)=O

COC(=O)c1cscc1C([NH-])=O: N | 1484

COC(=O)c1cscc1CN

COC(=O)c1cscc1C[NH-]: N | 1632